Enthalpies of homolysis (calculated, isolated molecules, 298.15 K, from a machine-learned potential, ±0.5 kcal/mol):

**COc1ccc(C2=CCCS2(=O)=O)cc1**

bond: radicals formed; enthalpy of homolysis (kcal/mol)
- C-C: COc1cc[c]cc1 + O=S1(=O)[C]=CCC1; 125.0
- C-H: COc1[c]cc(C2=CCCS2(=O)=O)cc1 + hydrogen atom ([H]); 112.9
- C-H: COc1c[c]c(C2=CCCS2(=O)=O)cc1 + hydrogen atom ([H]); 112.4
- C-H: COc1ccc(C2=[C]CCS2(=O)=O)cc1 + hydrogen atom ([H]); 111.5
- C-O: methoxy radical (C[O]) + O=S1(=O)CCC=C1c1cc[c]cc1; 102.7
- C-H: COc1ccc(C2=CC[CH]S2(=O)=O)cc1 + hydrogen atom ([H]); 99.3
- C-H: [CH2]Oc1ccc(C2=CCCS2(=O)=O)cc1 + hydrogen atom ([H]); 97.9
- C-H: COc1ccc(C2=C[CH]CS2(=O)=O)cc1 + hydrogen atom ([H]); 81.0
- C-O: methyl radical ([CH3]) + [O]c1ccc(C2=CCCS2(=O)=O)cc1; 64.1

**CP(C)C1=CCCS1(=O)=O**

- C-H: CP(C)C1=[C]CCS1(=O)=O + hydrogen atom ([H]); 111.4
- C-H: CP(C)C1=CC[CH]S1(=O)=O + hydrogen atom ([H]); 99.6
- C-H: [CH2]P(C)C1=CCCS1(=O)=O + hydrogen atom ([H]); 98.4
- C-P: C[P]C + O=S1(=O)[C]=CCC1; 94.4
- C-H: CP(C)C1=C[CH]CS1(=O)=O + hydrogen atom ([H]); 84.7
- C-P: methyl radical ([CH3]) + C[P]C1=CCCS1(=O)=O; 71.5

**CS(=O)(=O)C1=CCCS1(=O)=O**

- C-H: CS(=O)(=O)C1=[C]CCS1(=O)=O + hydrogen atom ([H]); 114.2
- C-H: [CH2]S(=O)(=O)C1=CCCS1(=O)=O + hydrogen atom ([H]); 104.9
- C-H: CS(=O)(=O)C1=CC[CH]S1(=O)=O + hydrogen atom ([H]); 99.4
- C-H: CS(=O)(=O)C1=C[CH]CS1(=O)=O + hydrogen atom ([H]); 85.3
- C-S: C[S](=O)=O + O=S1(=O)[C]=CCC1; 82.8
- C-S: methyl radical ([CH3]) + O=[S](=O)C1=CCCS1(=O)=O; 74.9

**C[Si](C)(C)C1=CCCS1(=O)=O**

- C-Si: C[Si](C)C + O=S1(=O)[C]=CCC1; 114.1
- C-H: C[Si](C)(C)C1=[C]CCS1(=O)=O + hydrogen atom ([H]); 109.9
- C-H: [CH2][Si](C)(C)C1=CCCS1(=O)=O + hydrogen atom ([H]); 101.4
- C-H: C[Si](C)(C)C1=CC[CH]S1(=O)=O + hydrogen atom ([H]); 99.4
- C-Si: methyl radical ([CH3]) + C[Si](C)C1=CCCS1(=O)=O; 92.5
- C-H: C[Si](C)(C)C1=C[CH]CS1(=O)=O + hydrogen atom ([H]); 85.1